Bond lengths and angles, calculated (isolated molecules, atoms numbered as in the SMILES, hydrogens last)

**CC1(CF)OCCO1**

bond: length (Å)
- C1-C2: 1.512
- C2-C3: 1.517
- C3-F4: 1.381
- C2-O5: 1.413
- O5-C6: 1.423
- C6-C7: 1.514
- C7-O8: 1.421
- O8-C2: 1.419

angle: value (degrees)
- C1-C2-C3: 110.9
- C1-C2-O5: 108.8
- C1-C2-O8: 111.2
- C3-C2-O5: 110.7
- C3-C2-O8: 108.0
- O5-C2-O8: 107.1
- C2-C3-F4: 110.3
- C2-O5-C6: 107.3
- O5-C6-C7: 101.9
- C6-C7-O8: 102.7
- C7-O8-C2: 108.1

**CC1(O)OCCO1**

bond: length (Å)
- C1-C2: 1.503
- C2-O3: 1.411
- C2-O4: 1.385
- O4-C5: 1.424
- C5-C6: 1.536
- C6-O7: 1.429
- O7-C2: 1.403

angle: value (degrees)
- C1-C2-O3: 112.5
- C1-C2-O4: 110.8
- C1-C2-O7: 110.3
- O3-C2-O4: 106.9
- O3-C2-O7: 109.6
- O4-C2-O7: 106.4
- C2-O4-C5: 105.2
- O4-C5-C6: 103.4
- C5-C6-O7: 104.2
- C6-O7-C2: 106.7

**CC1(OC(F)(F)F)OCCO1**

bond: length (Å)
- C1-C2: 1.499
- C2-O3: 1.471
- O3-C4: 1.337
- C4-F5: 1.327
- C4-F6: 1.335
- C4-F7: 1.340
- C2-O8: 1.379
- O8-C9: 1.435
- C9-C10: 1.528
- C10-O11: 1.428
- O11-C2: 1.373

angle: value (degrees)
- C1-C2-O3: 109.5
- C1-C2-O8: 112.5
- C1-C2-O11: 111.6
- O3-C2-O8: 110.3
- O3-C2-O11: 104.6
- O8-C2-O11: 107.9
- C2-O3-C4: 119.8
- O3-C4-F5: 108.0
- O3-C4-F6: 113.7
- O3-C4-F7: 112.8
- F5-C4-F6: 108.0
- F5-C4-F7: 107.1
- F6-C4-F7: 106.9
- C2-O8-C9: 107.8

**CC1([Si](C)(C)C)OCCO1**

bond: length (Å)
- C1-C2: 1.515
- C2-Si3: 1.909
- Si3-C4: 1.866
- Si3-C5: 1.866
- Si3-C6: 1.864
- C2-O7: 1.445
- O7-C8: 1.420
- C8-C9: 1.513
- C9-O10: 1.421
- O10-C2: 1.431

angle: value (degrees)
- C1-C2-Si3: 115.8
- C1-C2-O7: 107.8
- C1-C2-O10: 110.7
- Si3-C2-O7: 108.7
- Si3-C2-O10: 107.4
- O7-C2-O10: 106.0
- C2-Si3-C4: 108.7
- C2-Si3-C5: 108.0
- C2-Si3-C6: 107.2
- C4-Si3-C5: 111.0
- C4-Si3-C6: 111.0
- C5-Si3-C6: 110.9
- C2-O7-C8: 108.0
- O7-C8-C9: 102.8

**CC1(c2ccc(C(F)(F)F)cc2)OCCO1**

bond: length (Å)
- C1-C2: 1.507
- C2-C3: 1.525
- C3:C4: 1.394
- C4:C5: 1.387
- C5:C6: 1.392
- C6-C7: 1.499
- C7-F8: 1.337
- C7-F9: 1.342
- C7-F10: 1.338
- C6:C11: 1.389
- C11:C12: 1.390
- C2-O13: 1.411
- O13-C14: 1.426
- C14-C15: 1.539
- C15-O16: 1.422
- O16-C2: 1.411
- C12:C3: 1.391

angle: value (degrees)
- C1-C2-C3: 112.0
- C1-C2-O13: 109.3
- C1-C2-O16: 109.2
- C3-C2-O13: 110.8
- C3-C2-O16: 110.3
- O13-C2-O16: 105.0
- C2-C3-C4: 119.6
- C2-C3-C12: 120.8
- C4-C3-C12: 119.6
- C3-C4-C5: 120.4
- C4-C5-C6: 119.6
- C5-C6-C7: 119.6
- C5-C6-C11: 120.4
- C7-C6-C11: 120.0

**CC1(c2ccc(Cl)cc2)OCCO1**

bond: length (Å)
- C1-C2: 1.507
- C2-C3: 1.524
- C3:C4: 1.394
- C4:C5: 1.389
- C5:C6: 1.389
- C6-Cl7: 1.732
- C6:C8: 1.387
- C8:C9: 1.391
- C2-O10: 1.412
- O10-C11: 1.422
- C11-C12: 1.539
- C12-O13: 1.425
- O13-C2: 1.412
- C9:C3: 1.391

angle: value (degrees)
- C1-C2-C3: 112.3
- C1-C2-O10: 109.3
- C1-C2-O13: 109.1
- C3-C2-O10: 110.3
- C3-C2-O13: 110.7
- O10-C2-O13: 104.9
- C2-C3-C4: 119.8
- C2-C3-C9: 120.9
- C4-C3-C9: 119.3
- C3-C4-C5: 120.7
- C4-C5-C6: 119.1
- C5-C6-Cl7: 119.4
- C5-C6-C8: 121.2
- Cl7-C6-C8: 119.5